Bonds broken and formed, calculated (isolated molecules, 298.15 K, bond dissociation enthalpies in kJ/mol, ±2 kJ/mol):

CC(=O)NC(C)N + CCl (chloromethane) → CNC(C)=O (N-methylacetamide) + CC(N)Cl: ΔH -7.9 kJ/mol
  broken: N-C in CC(=O)NC(C)N 385.1, C-Cl in CCl (chloromethane) 349.7
  formed: N-C in CNC(C)=O (N-methylacetamide) 394.4, C-Cl in CC(N)Cl 348.3